Proton affinities, calculated (isolated molecules, 298.15 K, ±0.03 eV)

Cc1c(NO)cc2cnccc2c1CC12CCCC1CCS2:

ion formed: atom, proton affinity (eV)
- Cc1c(NO)cc2c[nH+]ccc2c1CC12CCCC1CCS2: N, 10.314
- Cc1c([NH2+]O)cc2cnccc2c1CC12CCCC1CCS2: N, 9.186
- Cc1c(NO)cc2cnccc2c1CC12CCCC1CC[SH+]2: S, 9.125

CCc1c(SCc2cccc(Br)c2)cccc1S(C)(=O)=O:

- CCc1c(SCc2cccc(Br)c2)cccc1S(C)(=O)=[OH+]: O, 8.742
- CCc1c([SH+]Cc2cccc(Br)c2)cccc1S(C)(=O)=O: S, 8.613